Bonds broken and formed, computed (gas phase, 298.15 K, bond dissociation enthalpies in kcal/mol, machine-learned potential, ±0.6 kcal/mol)

CC(C)(C)C(=O)CCC=O + chloromethane, CCl → propanal, CCC=O + CC(C)(C)C(=O)CCl: ΔH 4.6 kcal/mol
  broken: C-C in CC(C)(C)C(=O)CCC=O 79.0, C-Cl in chloromethane, CCl 83.6
  formed: C-C in propanal, CCC=O 83.5, C-Cl in CC(C)(C)C(=O)CCl 74.5

CC(Cl)NC(=O)c1ccccc1 + chlorine, ClCl → hydrogen chloride, Cl + CC(Cl)(Cl)NC(=O)c1ccccc1: ΔH -24.6 kcal/mol
  broken: H-C in CC(Cl)NC(=O)c1ccccc1 95.3, Cl-Cl in chlorine, ClCl 57.8
  formed: H-Cl in hydrogen chloride, Cl 103.0, C-Cl in CC(Cl)(Cl)NC(=O)c1ccccc1 74.7

NCC(CCF)Oc1ccccc1 + hydrogen fluoride, F → FCF + CC(CN)Oc1ccccc1: ΔH 6.8 kcal/mol
  broken: C-C in NCC(CCF)Oc1ccccc1 92.1, F-H in hydrogen fluoride, F 136.3
  formed: C-F in FCF 119.6, C-H in CC(CN)Oc1ccccc1 102.0

CC(C)CC(=O)c1cccc(C=O)c1 + water, O → O=Cc1cccc(O)c1 + CC(C)CC=O: ΔH 15.3 kcal/mol
  broken: C-C in CC(C)CC(=O)c1cccc(C=O)c1 97.8, O-H in water, O 118.6
  formed: C-O in O=Cc1cccc(O)c1 112.1, C-H in CC(C)CC=O 89.0

C#Cc1cccc(CCF)c1 + chloromethane, CCl → CCF + C#Cc1cccc(CCl)c1: ΔH -0.7 kcal/mol
  broken: C-C in C#Cc1cccc(CCF)c1 80.0, C-Cl in chloromethane, CCl 83.6
  formed: C-C in CCF 92.8, C-Cl in C#Cc1cccc(CCl)c1 71.5